## Calculated conformers (isolated molecules, atoms numbered as in the SMILES, hydrogens last, ±0.1 kcal/mol)

### C=C(CCl)CO/C=C/c1ccc(OC)cc1

conformer: shape | ΔE (kcal/mol)
- 1: C1-C2-C3-Cl4 116°; C1-C2-C5-O6 127°; C2-C5-O6-C7 178°; C5-O6-C7-C8 0°; C7-C8-C9-C10 156° | 0.00
- 2: C1-C2-C3-Cl4 -110°; C1-C2-C5-O6 9°; C2-C5-O6-C7 81°; C5-O6-C7-C8 -5°; C7-C8-C9-C10 162° | 0.34
- 3: C1-C2-C3-Cl4 114°; C1-C2-C5-O6 139°; C2-C5-O6-C7 -74°; C5-O6-C7-C8 0°; C7-C8-C9-C10 16° | 0.48
- 4: C1-C2-C3-Cl4 115°; C1-C2-C5-O6 126°; C2-C5-O6-C7 -68°; C5-O6-C7-C8 177°; C7-C8-C9-C10 -162° | 1.10
- 5: C1-C2-C3-Cl4 -2°; C1-C2-C5-O6 -125°; C2-C5-O6-C7 -180°; C5-O6-C7-C8 1°; C7-C8-C9-C10 -153° | 1.12

### C=C(CCl)CO/C=C\c1ccc(OC)cc1

- 1: C1-C2-C3-Cl4 120°; C1-C2-C5-O6 134°; C2-C5-O6-C7 -69°; C5-O6-C7-C8 147°; C7-C8-C9-C10 6° | 0.00
- 2: C1-C2-C3-Cl4 116°; C1-C2-C5-O6 123°; C2-C5-O6-C7 162°; C5-O6-C7-C8 169°; C7-C8-C9-C10 0° | 1.04
- 3: C1-C2-C3-Cl4 116°; C1-C2-C5-O6 123°; C2-C5-O6-C7 160°; C5-O6-C7-C8 168°; C7-C8-C9-C10 175° | 1.06
- 4: C1-C2-C3-Cl4 117°; C1-C2-C5-O6 126°; C2-C5-O6-C7 157°; C5-O6-C7-C8 172°; C7-C8-C9-C10 -5° | 1.09
- 5: C1-C2-C3-Cl4 118°; C1-C2-C5-O6 8°; C2-C5-O6-C7 -170°; C5-O6-C7-C8 -164°; C7-C8-C9-C10 -5° | 1.81

### C=C(CCl)CO/C=C\c1ccco1

- 1: C1-C2-C3-Cl4 120°; C1-C2-C5-O6 133°; C2-C5-O6-C7 -69°; C5-O6-C7-C8 150°; C7-C8-C9-C10 2° | 0.00
- 2: C1-C2-C3-Cl4 -113°; C1-C2-C5-O6 5°; C2-C5-O6-C7 80°; C5-O6-C7-C8 -166°; C7-C8-C9-C10 -1° | 0.88
- 3: C1-C2-C3-Cl4 117°; C1-C2-C5-O6 125°; C2-C5-O6-C7 163°; C5-O6-C7-C8 170°; C7-C8-C9-C10 -1° | 1.06

### C=C(CF)CO/C=C\C#N

- 1: C1-C2-C3-F4 127°; C1-C2-C5-O6 9°; C2-C5-O6-C7 80°; C5-O6-C7-C8 -2° | 0.00
- 2: C1-C2-C3-F4 125°; C1-C2-C5-O6 124°; C2-C5-O6-C7 176°; C5-O6-C7-C8 3° | 1.08
- 3: C1-C2-C3-F4 121°; C1-C2-C5-O6 120°; C2-C5-O6-C7 -73°; C5-O6-C7-C8 166° | 1.11
- 4: C1-C2-C3-F4 7°; C1-C2-C5-O6 11°; C2-C5-O6-C7 79°; C5-O6-C7-C8 0° | 1.19
- 5: C1-C2-C3-F4 123°; C1-C2-C5-O6 123°; C2-C5-O6-C7 168°; C5-O6-C7-C8 178° | 1.22

### C=C(CF)CO/C=C/C(F)(F)F

- 1: C1-C2-C3-F4 122°; C1-C2-C5-O6 120°; C2-C5-O6-C7 178°; C5-O6-C7-C8 0°; C7-C8-C9-F10 119° | 0.00
- 2: C1-C2-C3-F4 127°; C1-C2-C5-O6 4°; C2-C5-O6-C7 -178°; C5-O6-C7-C8 0°; C7-C8-C9-F10 121° | 0.31
- 3: C1-C2-C3-F4 -3°; C1-C2-C5-O6 -140°; C2-C5-O6-C7 74°; C5-O6-C7-C8 -1°; C7-C8-C9-F10 1° | 0.74
- 4: C1-C2-C3-F4 126°; C1-C2-C5-O6 7°; C2-C5-O6-C7 80°; C5-O6-C7-C8 -4°; C7-C8-C9-F10 121° | 0.91
- 5: C1-C2-C3-F4 -1°; C1-C2-C5-O6 0°; C2-C5-O6-C7 180°; C5-O6-C7-C8 0°; C7-C8-C9-F10 1° | 1.54

### C=C(CF)CO/C=C\C(F)(F)F

- 1: C1-C2-C3-F4 2°; C1-C2-C5-O6 126°; C2-C5-O6-C7 -69°; C5-O6-C7-C8 163°; C7-C8-C9-F10 -176° | 0.00
- 2: C1-C2-C3-F4 126°; C1-C2-C5-O6 7°; C2-C5-O6-C7 79°; C5-O6-C7-C8 -166°; C7-C8-C9-F10 -64° | 0.38
- 3: C1-C2-C3-F4 125°; C1-C2-C5-O6 122°; C2-C5-O6-C7 162°; C5-O6-C7-C8 177°; C7-C8-C9-F10 10° | 0.99